Enthalpies of isomers (computed, isolated molecules, 298.15 K, ±1 kJ/mol)

C14H16O:

isomer: relative enthalpy (kJ/mol)
- C=C[C@H](O/C=C\c1ccccc1)C(=C)C: 0
- C=C[C@H](O/C=C/c1ccccc1)C(=C)C: 3

C11H13NO:

- CC(=O)/C=N/CCc1ccccc1: 0
- CC(=O)/C=N\CCc1ccccc1: 21

C7H13NO:

- CC(=O)[C@H]1CC[C@H](N)C1: 0
- CC(=O)[C@H]1CC[C@@H](N)C1: 1